Distorted molecules, calculated positions (Å) and forces (meV/Å, ±9). Atoms in the order of the SMILES, hydrogens last

C#CCCC(=O)CCC(C)=O

Energy above the relaxed shape: 1225 meV

atom x y z Fx Fy Fz
C1 -0.155 -4.515 2.335 -263 -2786 812
C2 -0.214 -3.322 2.327 284 2023 -727
C3 -0.240 -1.846 2.082 1088 -2588 1695
C4 -0.563 -1.566 0.722 -685 2879 -4720
C5 -0.579 -0.034 0.328 2123 1008 6715
O6 -0.136 0.742 1.278 -1735 -2081 -4121
C7 -1.065 0.426 -0.966 965 413 -1662
C8 -0.528 1.840 -1.335 -520 -1761 -237
C9 0.963 1.807 -1.462 1083 -910 -508
C10 1.647 3.146 -1.580 -4478 -187 1067
O11 1.586 0.746 -1.512 -687 1209 137
H12 -0.216 -5.590 2.565 193 1304 -466
H13 -0.969 -1.501 2.745 -935 1149 1077
H14 0.731 -1.446 2.310 258 348 409
H15 0.209 -1.865 0.009 3 -744 100
H16 -1.514 -1.922 0.342 -164 -632 156
H17 -2.136 0.421 -0.967 -763 1 112
H18 -0.748 -0.336 -1.710 -189 554 264
H19 -0.774 2.502 -0.539 -319 766 521
H20 -0.984 2.188 -2.277 230 -21 390
H21 1.608 3.641 -0.630 12 347 479
H22 2.560 3.034 -1.905 4955 -685 -1365
H23 1.128 3.741 -2.312 -457 391 -129

O=C[SiH2]OCCCl

Energy above the relaxed shape: 982 meV

atom x y z Fx Fy Fz
O1 -1.929 2.490 1.380 -6420 4069 1511
C2 -1.006 1.877 1.149 7976 -3165 -1642
Si3 -1.057 -0.045 1.147 756 229 -840
O4 0.390 -0.750 0.744 -1072 487 1300
C5 0.668 -1.316 -0.484 -1285 1361 -933
C6 1.388 -0.320 -1.338 -2951 -3818 -4643
Cl7 0.388 0.998 -1.833 -920 1067 -251
H8 0.049 2.433 0.956 -1405 -850 188
H9 -2.124 -0.426 0.238 -211 -213 -373
H10 -1.413 -0.436 2.465 -139 -307 1056
H11 1.311 -2.103 -0.363 1739 -2092 599
H12 -0.222 -1.738 -0.971 31 413 -50
H13 2.167 0.059 -0.884 4076 1708 2284
H14 1.679 -0.886 -2.321 -172 1114 1793

C=CC[C@H]1CC[C@@H](c2ccc(F)cc2)C1

Energy above the relaxed shape: 1012 meV

atom x y z Fx Fy Fz
C1 -3.964 0.872 1.753 -5 -9 6
C2 -3.299 1.695 0.944 -19 4 -6
C3 -1.909 2.191 1.189 -59 -7 -15
C4 -0.928 1.765 0.103 -272 99 120
C5 0.490 2.311 0.311 -1074 -52 1715
C6 1.335 1.269 -0.304 3101 3401 -6533
C7 0.544 0.153 -0.893 -915 -1213 865
C8 1.238 -1.180 -0.842 -42 -143 -19
C9 1.302 -1.997 -1.969 -16 18 -11
C10 1.919 -3.245 -1.930 -18 17 10
C11 2.474 -3.665 -0.739 14 -7 10
F12 3.073 -4.868 -0.685 -1 10 1
C13 2.437 -2.886 0.405 -17 7 -36
C14 1.816 -1.645 0.342 12 -20 -1
C15 -0.689 0.262 0.012 -681 -416 -103
H16 -3.520 0.514 2.673 -6 3 -4
H17 -4.965 0.537 1.521 10 2 3
H18 -3.776 2.030 0.027 5 2 3
H19 -1.919 3.284 1.246 10 -7 -1
H20 -1.555 1.823 2.156 9 0 -4
H21 -1.302 2.111 -0.867 -4 2 -8
H22 0.726 2.264 1.377 -357 362 269
H23 0.583 3.352 0.007 283 -221 -252
H24 2.260 1.041 0.129 894 -703 1269
H25 1.837 1.850 -1.361 -1047 -1442 2587
H26 0.206 0.311 -1.921 232 297 96
H27 0.861 -1.655 -2.896 7 1 1
H28 1.970 -3.881 -2.801 3 2 -3
H29 2.884 -3.252 1.317 5 -4 17
H30 1.782 -1.032 1.233 4 -1 6
H31 -0.456 -0.125 1.011 24 0 -26
H32 -1.541 -0.300 -0.367 -82 21 49

CC(=O)CCC(=O)OC(=O)CS

Energy above the relaxed shape: 6490 meV

atom x y z Fx Fy Fz
C1 -2.776 -1.161 1.453 -4093 -765 -406
C2 -1.515 -0.475 1.361 -609 6429 -4450
O3 -0.368 -0.565 1.626 1848 -3054 2288
C4 -1.691 0.927 0.563 2415 1563 502
C5 -0.223 1.718 0.241 -4481 -2630 -4264
C6 0.367 0.741 -0.722 977 -5088 -5014
O7 -0.198 -0.243 -1.403 3064 5555 3900
O8 1.827 1.056 -0.999 -6679 3359 4462
C9 2.747 0.390 -1.616 -11243 -9178 9062
O10 3.273 0.890 -2.385 11885 8645 -13646
C11 2.618 -1.032 -1.417 2456 -2561 4104
S12 2.896 -1.349 0.511 7640 -527 -3148
H13 -2.651 -1.904 2.212 -510 -1089 99
H14 -3.746 -0.453 1.825 3044 -1564 -1089
H15 -3.151 -1.586 0.360 1304 960 2885
H16 -2.123 1.650 1.211 -1023 395 784
H17 -2.192 0.972 -0.378 -662 -533 -478
H18 -0.417 2.649 -0.381 301 -885 1294
H19 0.431 1.739 0.998 2071 849 3053
H20 3.603 -1.364 -1.649 279 -1311 -1150
H21 1.772 -1.692 -1.547 -74 691 -989
H22 1.791 -1.256 0.820 -7909 739 2202